Relaxed molecules, computed positions (bohr). Atoms in no particular order

C1: at (0.991, -2.716, 0.541)
C2: at (-2.445, 2.735, -1.851)
C3: at (-1.137, 4.163, -0.148)
H4: at (-2.678, 3.182, -6.075)
O5: at (-2.808, 0.163, 3.212)
Cl6: at (2.057, -1.928, -7.886)
H7: at (-0.968, 2.147, 6.061)
C8: at (0.595, -2.866, 3.306)
C9: at (1.668, -2.257, -4.654)
C10: at (3.411, -1.168, -3.027)
H11: at (0.421, 7.192, -5.107)
H12: at (-2.019, -2.119, 6.308)
C13: at (-0.425, 5.818, -3.878)
C14: at (-0.739, -3.782, -1.142)
C15: at (3.060, -1.408, -0.436)
H16: at (-3.585, 1.118, -1.399)
H17: at (-2.367, -4.791, -0.431)
C18: at (2.453, -3.442, 4.915)
C19: at (-0.719, 4.054, 2.543)
C20: at (-1.423, 2.160, 4.063)
H21: at (-1.738, -4.412, -5.035)
H22: at (4.371, -0.509, 0.849)
H23: at (4.313, -3.964, 4.251)
C24: at (-0.404, -3.577, -3.735)
C25: at (-2.003, -2.194, 4.243)
C26: at (-1.970, 3.814, -4.278)
O27: at (0.105, 6.070, -1.379)
H28: at (4.990, -0.119, -3.779)
H29: at (2.135, -3.434, 6.935)
H30: at (0.278, 5.624, 3.386)
H31: at (-3.415, -3.558, 3.624)

Bonds of each atom but hydrogen, with their lengths:
C1: C8 2.797, C14 2.639, C15 2.636
C2: C3 2.579, H16 2.029, C26 2.698
C3: C2 2.579, C19 2.725, O27 2.587
O5: C20 2.575, C25 2.696
Cl6: C9 3.272
C8: C1 2.797, C18 2.524, C25 2.842
C9: Cl6 3.272, C10 2.621, C24 2.623
C10: C9 2.621, C15 2.626, H28 2.039
C13: H11 2.028, C26 2.562, O27 2.567
C14: C1 2.639, H17 2.043, C24 2.623
C15: C1 2.636, C10 2.626, H22 2.044
C18: C8 2.524, H23 2.043, H29 2.045
C19: C3 2.725, C20 2.528, H30 2.042
C20: O5 2.575, H7 2.049, C19 2.528
C24: C9 2.623, C14 2.623, H21 2.041
C25: O5 2.696, C8 2.842, H12 2.066, H31 2.058
C26: C2 2.698, H4 2.032, C13 2.562
O27: C3 2.587, C13 2.567

Double bonds: C8=C18, C19=C20
Aromatic bonds: C1:C14, C1:C15, C2:C3, C2:C26, C3:O27, C9:C10, C9:C24, C10:C15, C13:C26, C13:O27, C14:C24

SMILES: C=C(CO/C=C\c1ccco1)c1ccc(Cl)cc1

Atoms in the order of the SMILES: C18, C8, C25, O5, C20, C19, C3, C2, C26, C13, O27, C1, C14, C24, C9, Cl6, C10, C15

---

O1: at (1.527, -2.806, 1.206)
B2: at (-6.502, -1.006, -0.464)
O3: at (-7.262, 1.413, 0.001)
H4: at (5.141, -1.795, -2.083)
O5: at (2.027, 1.358, 2.004)
H6: at (-8.997, 1.774, -0.360)
C7: at (-3.690, -1.698, 0.087)
O8: at (6.261, 4.637, -0.529)
H9: at (-3.032, -3.623, -0.166)
S10: at (6.705, 1.922, -0.041)
H11: at (-2.489, 1.977, 1.156)
H12: at (6.250, 0.582, -4.226)
C13: at (-1.999, 0.015, 0.867)
C14: at (0.657, -0.709, 1.355)
O15: at (-8.020, -2.876, -1.376)
C16: at (4.619, 0.948, 2.514)
H17: at (4.999, -1.031, 2.925)
H18: at (3.256, 0.950, -2.741)
H19: at (5.125, 2.163, 4.091)
H20: at (-9.738, -2.403, -1.696)
C21: at (5.163, 0.212, -2.525)

Bonds of each atom but hydrogen, with their lengths:
O1: C14 2.275
B2: O3 2.578, C7 2.948, O15 2.575
O3: B2 2.578, H6 1.809
O5: C14 2.563, C16 2.673
C7: B2 2.948, H9 2.050, C13 2.530
O8: S10 2.794
S10: O8 2.794, C16 3.439, C21 3.387
C13: C7 2.530, H11 2.043, C14 2.796
C14: O1 2.275, O5 2.563, C13 2.796
O15: B2 2.575, H20 1.810
C16: O5 2.673, S10 3.439, H17 2.057, H19 2.054
C21: H4 2.055, S10 3.387, H12 2.052, H18 2.056

Double bonds: O1=C14, C7=C13, O8=S10

SMILES: C[S@@](=O)COC(=O)/C=C/B(O)O

Atoms in the order of the SMILES: C21, S10, O8, C16, O5, C14, O1, C13, C7, B2, O3, O15